Geometry and vibrations, calculated (isolated molecules, Å, at the energy minimum)

**C[C@H](CNN)[C@H]1C[C@@H]2[C@H]1[C@@H](N[C@H]1CCCN1)CC[C@@H]2B(O)O, C15H31BN4O2**

Frequencies (harmonic, cm-1): 5, 16, 30, 40, 52, 65, 81, 88, 106, 113, 123, 169, 186, 206, 210, 228, 241, 254, 265, 291, 319, 332, 332, 357, 360, 396, 442, 467, 484, 493, 512, 545, 571, 594, 602, 607, 632, 658, 675, 738, 755, 761, 799, 811, 826, 832, 858, 885, 912, 917, 925, 927, 941, 946, 952, 955, 965, 976, 986, 1016, 1023, 1034, 1040, 1045, 1053, 1056, 1068, 1079, 1087, 1106, 1117, 1135, 1141, 1153, 1158, 1162, 1183, 1196, 1206, 1220, 1224, 1232, 1241, 1252, 1255, 1264, 1266, 1279, 1285, 1311, 1312, 1320, 1322, 1325, 1331, 1346, 1347, 1351, 1361, 1365, 1380, 1387, 1389, 1396, 1398, 1405, 1419, 1421, 1426, 1464, 1482, 1485, 1493, 1497, 1500, 1500, 1505, 1506, 1514, 1514, 1517, 1682, 2925, 2988, 2996, 3006, 3007, 3009, 3013, 3018, 3024, 3032, 3033, 3039, 3049, 3060, 3062, 3067, 3083, 3093, 3099, 3100, 3112, 3113, 3122, 3138, 3414, 3509, 3512, 3532, 3557, 3853, 3862
Zero-point energy: 299.9 kcal/mol
Entropy at 298.15 K (vibrations below 60 cm^-1 counted as 60): 663.5 J/(mol K)
Rotational constants (GHz): 0.291, 0.205, 0.133

53
C[C@H](CNN)[C@H]1C[C@@H]2[C@H]1[C@@H](N[C@H]1CCCN1)CC[C@@H]2B(O)O
H 2.059 2.691 -3.337
H 2.112 0.359 3.535
C -1.749 -1.037 -0.917
H -0.509 -0.295 -2.517
H -2.136 0.993 -0.422
H 3.311 2.080 -1.499
H 0.979 1.324 -3.063
H 0.255 1.550 -0.472
C 2.045 0.087 1.389
C -1.515 -0.685 -2.383
H 4.285 -0.679 -2.792
C -1.508 0.181 -0.039
H 3.845 1.236 -4.068
H -1.335 -0.816 1.905
C 0.353 1.344 2.764
C 1.372 0.194 2.752
H -2.644 -2.964 0.645
C 2.926 0.714 -3.798
H 2.831 -0.673 1.414
H -2.143 1.033 3.624
C -0.085 0.770 0.205
H -1.114 2.205 1.447
C 2.016 1.656 -3.005
N 1.580 -0.588 -1.011
H -0.057 1.821 6.063
H 2.468 0.353 -4.717
H -4.920 -3.226 -0.263
H -3.384 -2.275 -1.578
N -3.348 -2.246 0.539
C 2.778 0.131 -1.423
C 3.228 -0.419 -2.800
H -5.279 -2.229 0.976
C -0.614 1.243 1.590
H 2.664 -1.319 -3.044
C 1.020 -0.284 0.320
C -1.688 0.129 1.494
H -2.233 0.071 -2.708
N -4.605 -2.910 0.652
H -2.695 0.309 1.875
H -3.884 -0.766 -0.813
B -0.335 1.475 4.181
C -3.162 -1.587 -0.746
H 2.516 1.043 1.144
H 0.876 -0.755 2.984
O 0.453 1.788 5.251
H 0.939 2.261 2.622
H -1.635 -1.559 -3.023
H 3.582 0.067 -0.684
H 0.563 -1.220 0.659
N 2.457 1.547 -1.613
H -1.047 -1.832 -0.637
H 1.779 -1.577 -1.072
O -1.667 1.286 4.416

**C[C@H](CNN)[C@@H]1C[C@H]2[C@@H]1[C@H](N[C@H]1CCCN1)CC[C@H]2B(O)O, C15H31BN4O2**

Frequencies (harmonic, cm-1): 26, 36, 42, 46, 51, 61, 76, 81, 105, 129, 131, 155, 172, 204, 221, 234, 243, 258, 289, 302, 308, 320, 351, 373, 397, 423, 438, 454, 465, 472, 506, 535, 544, 561, 583, 600, 614, 628, 654, 701, 732, 765, 801, 810, 846, 851, 874, 880, 904, 912, 924, 927, 935, 941, 953, 954, 968, 976, 983, 1004, 1022, 1027, 1035, 1042, 1051, 1066, 1080, 1092, 1101, 1105, 1129, 1135, 1141, 1165, 1172, 1177, 1181, 1190, 1200, 1216, 1220, 1225, 1241, 1248, 1260, 1262, 1266, 1278, 1280, 1303, 1312, 1319, 1328, 1336, 1343, 1345, 1349, 1362, 1368, 1376, 1378, 1387, 1389, 1391, 1399, 1412, 1424, 1426, 1429, 1442, 1486, 1488, 1493, 1498, 1500, 1503, 1504, 1506, 1512, 1512, 1534, 1700, 2968, 2979, 2992, 3001, 3008, 3017, 3019, 3024, 3032, 3035, 3039, 3040, 3045, 3047, 3050, 3058, 3071, 3077, 3083, 3097, 3112, 3112, 3118, 3122, 3425, 3487, 3527, 3546, 3574, 3852, 3882
Zero-point energy: 300.0 kcal/mol
Entropy at 298.15 K (vibrations below 60 cm^-1 counted as 60): 664.1 J/(mol K)
Rotational constants (GHz): 0.335, 0.189, 0.132

53
C[C@H](CNN)[C@@H]1C[C@H]2[C@@H]1[C@H](N[C@H]1CCCN1)CC[C@H]2B(O)O
H 3.754 0.974 3.613
H 0.609 3.394 -3.145
C 0.598 -0.437 0.259
H -1.415 -2.743 -2.384
C 0.028 2.015 -1.587
H 1.465 0.010 -0.237
H -0.414 -3.496 1.107
H -1.959 2.479 -2.253
H -3.397 -3.651 -0.243
C -0.308 0.696 0.741
H 1.945 3.467 4.829
C -1.435 -4.561 -0.345
O 1.353 2.897 4.335
O 3.357 1.739 4.030
H -1.315 0.313 0.913
H -1.944 1.269 -4.172
H -3.090 -4.459 -1.782
C 1.185 0.784 2.952
C -2.014 -2.566 -1.486
H 1.507 3.606 -1.634
H -0.491 -0.478 -3.037
C 2.022 -0.325 2.314
H 0.645 -1.788 -1.257
H 2.518 -0.915 3.090
H 0.983 3.518 1.141
H 0.498 0.295 3.656
C 0.314 1.498 1.921
H -2.731 -1.779 -1.709
N -0.545 -3.474 0.108
C -1.080 -2.175 -0.345
H 1.731 -2.080 1.068
C 0.531 3.374 -2.059
N -0.062 -1.236 -0.782
H -1.089 2.615 0.130
H -0.914 -5.178 -1.079
C -0.200 2.013 -0.088
N -1.046 1.332 -3.714
H 1.898 2.125 0.528
N -0.423 0.052 -3.904
H -1.725 0.787 -1.779
H 0.562 0.224 -4.055
H -1.724 -5.209 0.483
C -1.263 1.636 -2.303
H -0.163 4.161 -1.755
H 0.781 1.261 -1.831
C 0.920 2.464 0.879
H 2.814 0.104 1.687
H -0.485 2.031 2.438
B 2.011 1.831 3.798
C 1.158 -1.231 1.444
H 0.339 -1.630 2.052
H -1.661 -1.685 0.443
C -2.633 -3.865 -0.993

**O=C(O)[C@H]1NC(=O)[C@@H]1C1CCC1, C8H11NO3**

Frequencies (harmonic, cm-1): 45, 58, 61, 94, 132, 153, 196, 288, 339, 369, 411, 451, 530, 594, 602, 659, 726, 734, 747, 792, 831, 876, 915, 940, 944, 968, 983, 1012, 1062, 1075, 1118, 1155, 1171, 1174, 1202, 1212, 1249, 1257, 1265, 1271, 1285, 1295, 1328, 1346, 1375, 1383, 1435, 1486, 1492, 1520, 1825, 1857, 3050, 3057, 3070, 3072, 3078, 3082, 3116, 3127, 3140, 3624, 3771
Zero-point energy: 117.9 kcal/mol
Entropy at 298.15 K (vibrations below 60 cm^-1 counted as 60): 447.0 J/(mol K)
Rotational constants (GHz): 1.645, 0.624, 0.514

23
O=C(O)[C@H]1NC(=O)[C@@H]1C1CCC1
H -1.240 1.287 -0.195
C 0.625 0.257 -0.364
O 2.305 -0.739 1.263
H -1.426 0.443 3.408
N 1.254 -1.725 -0.604
H 0.340 0.314 -4.332
C 0.862 -0.595 -2.784
H -2.263 -0.728 0.838
O 1.916 -0.942 -3.243
H -2.422 1.337 2.244
C 0.371 -0.890 -1.395
H -0.713 -1.125 1.612
H -0.665 -1.226 -1.428
C 1.575 -0.752 0.310
H 1.734 -2.575 -0.849
H -0.313 2.584 1.713
H 0.640 1.165 2.209
C -1.357 -0.312 1.276
C -0.293 1.497 1.756
C -0.560 0.721 0.445
O -0.042 0.139 -3.463
H 1.176 1.096 -0.791
C -1.505 0.766 2.373

**O=C(O)[C@@H]1NC(=O)[C@@H]1C1CCC1, C8H11NO3**

Frequencies (harmonic, cm-1): 60, 72, 82, 99, 120, 192, 199, 282, 354, 392, 409, 495, 508, 576, 623, 631, 709, 748, 757, 789, 807, 883, 908, 928, 944, 962, 986, 1013, 1056, 1070, 1124, 1160, 1169, 1181, 1199, 1215, 1257, 1264, 1269, 1272, 1288, 1295, 1329, 1340, 1370, 1385, 1433, 1482, 1492, 1518, 1822, 1856, 3060, 3065, 3068, 3071, 3077, 3090, 3121, 3128, 3140, 3616, 3769
Zero-point energy: 118.1 kcal/mol
Entropy at 298.15 K (vibrations below 60 cm^-1 counted as 60): 439.6 J/(mol K)
Rotational constants (GHz): 1.254, 0.882, 0.641

23
O=C(O)[C@@H]1NC(=O)[C@@H]1C1CCC1
C -2.189 0.103 0.675
H 0.597 -1.563 0.461
H 0.535 1.486 0.733
H 3.006 -1.255 1.009
C 0.688 0.601 0.113
O -2.512 -0.977 1.089
H -2.407 -1.533 -1.652
C -1.816 0.415 -0.749
H -2.400 0.944 2.330
O -2.140 1.210 1.439
H -2.449 1.228 -1.104
H 2.306 -0.170 -1.125
H -0.109 1.467 -1.689
H 2.775 1.357 -0.338
H 2.622 0.231 1.898
N -1.778 -0.747 -1.619
C 0.825 -0.653 1.016
C -0.420 -0.703 -1.829
O 0.338 -1.441 -2.395
H 0.285 -0.666 1.959
C -0.291 0.613 -1.037
C 2.186 0.448 -0.236
C 2.347 -0.393 1.049

**C=C(CO/C=C/C(C)=O)C(=O)O, C8H10O4**

Frequencies (harmonic, cm-1): 37, 42, 69, 72, 104, 117, 167, 170, 224, 289, 345, 357, 378, 413, 505, 577, 584, 589, 613, 659, 662, 826, 838, 841, 952, 964, 980, 984, 1000, 1021, 1045, 1057, 1149, 1186, 1264, 1268, 1279, 1344, 1353, 1392, 1400, 1450, 1456, 1474, 1485, 1504, 1655, 1694, 1754, 1789, 3031, 3041, 3073, 3110, 3166, 3177, 3211, 3213, 3277, 3780
Zero-point energy: 107.9 kcal/mol
Entropy at 298.15 K (vibrations below 60 cm^-1 counted as 60): 477.3 J/(mol K)
Rotational constants (GHz): 2.455, 0.334, 0.295

22
C=C(CO/C=C/C(C)=O)C(=O)O
C 2.506 -2.206 0.514
H -1.571 3.633 1.604
H 0.939 -1.985 -2.549
C -1.118 0.579 -1.007
H 3.879 -3.382 0.943
O -0.204 -0.375 -1.231
H -3.325 3.800 1.339
O 3.345 -3.195 0.161
H -2.663 2.423 2.257
H -0.697 1.163 0.996
C 1.618 -2.320 -1.782
C -1.305 1.292 0.113
C -2.383 2.304 0.139
C -2.502 3.097 1.415
C 0.655 -0.681 -0.147
O -3.128 2.494 -0.804
H -1.748 0.745 -1.870
C 1.589 -1.774 -0.565
H 2.322 -3.105 -2.010
H 0.068 -0.997 0.719
H 1.220 0.207 0.147
O 2.504 -1.715 1.618

**COc1ccc(COC(=O)OCS(C)(=O)=O)cc1, C11H14O6S**

Frequencies (harmonic, cm-1): 5, 15, 37, 50, 58, 88, 102, 135, 174, 191, 210, 231, 237, 267, 280, 309, 334, 354, 385, 417, 424, 454, 470, 509, 525, 556, 615, 647, 682, 708, 729, 770, 788, 799, 830, 839, 862, 895, 958, 961, 972, 981, 992, 1008, 1030, 1032, 1081, 1134, 1159, 1180, 1183, 1200, 1213, 1250, 1266, 1287, 1288, 1309, 1338, 1343, 1358, 1359, 1389, 1409, 1450, 1460, 1463, 1466, 1480, 1500, 1507, 1518, 1559, 1631, 1664, 1818, 3025, 3063, 3089, 3094, 3096, 3158, 3160, 3168, 3171, 3175, 3179, 3199, 3208, 3225
Zero-point energy: 156.1 kcal/mol
Entropy at 298.15 K (vibrations below 60 cm^-1 counted as 60): 572.7 J/(mol K)
Rotational constants (GHz): 0.577, 0.212, 0.173

32
COc1ccc(COC(=O)OCS(C)(=O)=O)cc1
C 1.960 0.933 -1.327
O 1.163 1.364 1.671
C 3.365 1.791 0.320
H 3.042 -0.721 1.772
H -2.814 0.705 0.505
H 4.311 0.191 2.664
S 2.560 1.575 1.908
C 0.438 -0.217 -2.685
C -2.386 -0.033 -0.155
C -1.232 -1.899 -1.861
O 3.014 2.653 2.735
H -0.783 -2.631 -2.520
H 4.440 1.788 0.475
H -3.739 -0.513 2.194
O 1.661 -0.221 -1.896
C -0.735 -0.594 -1.838
H 2.736 -0.147 3.436
O 1.423 1.993 -1.482
H -0.948 1.342 -0.942
H -5.250 -1.430 2.005
H 0.619 -0.957 -3.458
C -2.292 -2.272 -1.054
H -2.684 -3.278 -1.068
O 3.037 0.717 -0.532
H -4.926 -0.034 0.955
C -4.478 -0.879 1.479
C -1.326 0.330 -0.982
C -2.870 -1.338 -0.192
H 0.326 0.768 -3.130
O -3.896 -1.796 0.570
C 3.246 0.061 2.498
H 3.018 2.749 -0.064